# Geometry and vibrations (computed, isolated molecules, Å, at the energy minimum)

## C=C[C@@H](C#N)OC/C=C/[C@H]1CO1, C9H11NO2

23
C=C[C@@H](C#N)OC/C=C/[C@H]1CO1
C 1.4698 -1.3095 3.5116
C 1.5141 -0.1560 2.8544
C 1.2249 -0.0220 1.3861
C 2.3666 0.6353 0.7002
N 3.2346 1.1520 0.1374
O 0.9608 -1.2801 0.8292
C 0.6271 -1.2382 -0.5603
C -0.6055 -0.4379 -0.8292
C -0.6130 0.6274 -1.6314
C -1.8273 1.4172 -1.9284
C -2.9437 0.8487 -2.6942
O -3.0282 1.0102 -1.2784
H 1.6727 -1.3411 4.5713
H 1.2328 -2.2318 3.0047
H 1.7564 0.7710 3.3578
H 0.3674 0.6483 1.2495
H 0.4823 -2.2823 -0.8294
H 1.4710 -0.8446 -1.1343
H -1.5226 -0.7416 -0.3377
H 0.3052 0.9572 -2.1068
H -1.6932 2.4925 -1.9740
H -2.8652 -0.1774 -3.0300
H -3.5871 1.5026 -3.2681

Vibrational wavenumbers, cm⁻¹: 21, 42, 53, 95, 117, 148, 171, 190, 201, 263, 330, 373, 396, 462, 507, 582, 603, 636, 665, 798, 833, 890, 901, 951, 960, 962, 998, 1006, 1012, 1036, 1074, 1088, 1101, 1134, 1166, 1176, 1179, 1271, 1281, 1314, 1320, 1330, 1341, 1371, 1408, 1432, 1448, 1506, 1525, 1699, 1719, 2283, 3001, 3030, 3111, 3112, 3134, 3154, 3166, 3170, 3183, 3213, 3266
Zero-point energy: 483.9 kJ/mol
Entropy at 298.15 K (vibrations below 60 cm^-1 counted as 60): 469.4 J/(mol K)
Rotational constants (GHz): 1.703, 0.434, 0.398

## C=C[C@@H](C#N)OC/C=C\[C@@H]1CO1, C9H11NO2

23
C=C[C@@H](C#N)OC/C=C\[C@@H]1CO1
C -0.9474 -3.5312 1.1164
C 0.1995 -2.9165 0.8452
C 0.2560 -1.5026 0.3546
C 0.9751 -0.6416 1.3264
N 1.5334 0.0592 2.0578
O 0.9140 -1.5025 -0.8916
C 1.0878 -0.2018 -1.4652
C -0.2192 0.4775 -1.7264
C -0.6437 1.6154 -1.1664
C 0.0808 2.4407 -0.1839
C -0.6683 3.2056 0.8172
O -0.1216 3.8564 -0.3263
H -1.8968 -3.0270 0.9957
H -0.9657 -4.5521 1.4667
H 1.1531 -3.4148 0.9591
H -0.7571 -1.0982 0.2661
H 1.7383 0.3966 -0.8257
H 1.6098 -0.3945 -2.3996
H -0.8738 -0.0278 -2.4269
H -1.6129 2.0102 -1.4504
H 1.0963 2.1692 0.0687
H -0.1882 3.4409 1.7579
H -1.7493 3.1390 0.8307

Vibrational wavenumbers, cm⁻¹: 22, 34, 70, 82, 105, 127, 194, 210, 243, 272, 336, 360, 402, 436, 518, 554, 592, 619, 683, 784, 846, 853, 878, 942, 961, 972, 999, 1007, 1010, 1023, 1040, 1093, 1124, 1158, 1162, 1182, 1195, 1268, 1286, 1298, 1314, 1326, 1355, 1360, 1403, 1465, 1472, 1511, 1527, 1699, 1711, 2281, 3031, 3060, 3110, 3119, 3152, 3152, 3171, 3182, 3187, 3209, 3248
Zero-point energy: 484.4 kJ/mol
Entropy at 298.15 K (vibrations below 60 cm^-1 counted as 60): 467.7 J/(mol K)
Rotational constants (GHz): 1.594, 0.515, 0.463